# Calculated tautomeric equilibria (gas phase, 298.15 K, from a machine-learned potential, ±0.02 eV)

tautomer A,tautomer B,ΔH (A to B) (eV),ΔG (A to B) (eV),B at equilibrium (%)
COC1CC(S(C)(=O)=O)C(=O)O1,COC1CC(S(C)(=O)=O)=C(O)O1,0.626,0.638,<1
CC(C)c1cnccc1C(N)=O,CC(C)c1cnccc1C(=N)O,0.599,0.614,<1
COCNC(=O)O,COCN=C(O)O,0.778,0.806,<1
CN(C)C1CC(=O)N(C(N)=O)C1,CN(C)C1C=C(O)N(C(N)=O)C1,1.002,1.012,<1
CN(C)C1CC(=O)N(C(N)=O)C1,CN(C)C1CC(=O)N(C(=N)O)C1,0.617,0.647,<1
CN(C)C1CC(=O)N(C(N)=O)C1,CN(C)C1C=C(O)N(C(=N)O)C1,1.720,1.731,<1
O=C(NCO)c1cccc(Br)c1,OCN=C(O)c1cccc(Br)c1,0.545,0.553,<1
CCCOC(=O)C(N)OC,CCCOC(O)=C(N)OC,1.140,1.121,<1
CCCOC(=O)C(N)OC,CCCOC(O)C(=N)OC,0.470,0.472,<1